Calculated positions (Å) and forces (eV/Å, ±0.009), distorted molecules. Atoms in the order of the SMILES, hydrogens last

# N=C(CC(F)(F)F)OCCF

Energy above the relaxed shape: 0.355 eV

{"atoms": ["N", "C", "C", "C", "F", "F", "F", "O", "C", "C", "F", "H", "H", "H", "H", "H", "H", "H"],
 "positions": [[-0.05, 0.657, -1.758], [-0.496, 0.269, -0.629], [-1.756, 0.716, 0.062], [-1.495, 1.999, 0.852], [-0.52, 1.914, 1.694], [-1.309, 2.995, -0.037], [-2.64, 2.287, 1.515], [0.187, -0.664, 0.073], [1.403, -1.148, -0.493], [2.022, -2.065, 0.473], [1.295, -3.245, 0.612], [-0.669, 1.365, -2.162], [-2.05, -0.083, 0.821], [-2.527, 0.821, -0.629], [1.201, -1.634, -1.43], [2.014, -0.35, -0.701], [3.055, -2.378, 0.151], [2.074, -1.612, 1.473]],
 "forces": [[-0.438, 0.272, 0.206], [0.75, -0.449, -0.774], [1.732, -1.693, 2.763], [-2.655, -0.695, -1.92], [0.901, 0.289, 0.575], [0.495, 0.199, 0.638], [0.53, 0.255, 0.208], [-0.662, 0.219, 0.393], [-1.695, -1.003, -0.076], [1.302, -1.074, 0.938], [-0.059, 0.261, -0.162], [0.213, -0.252, 0.152], [0.363, 1.068, -1.003], [-1.258, 0.562, -1.01], [-0.208, -0.329, -0.418], [1.62, 1.922, -0.386], [-0.981, 0.527, 0.2], [0.049, -0.082, -0.322]]}

# CS(=O)(=O)CC(=S)OCC=O

Energy above the relaxed shape: 4.097 eV

{"atoms": ["C", "S", "O", "O", "C", "C", "S", "O", "C", "C", "O", "H", "H", "H", "H", "H", "H", "H", "H"],
 "positions": [[0.732, 0.895, -2.814], [0.947, 1.524, -1.087], [2.082, 0.931, -0.645], [1.112, 3.146, -1.532], [-0.491, 1.164, -0.308], [-0.539, -0.212, 0.142], [-1.261, -1.485, -0.645], [0.134, -0.18, 1.381], [0.187, -1.375, 1.954], [-1.156, -1.923, 2.706], [-2.141, -1.133, 2.649], [0.501, -0.279, -2.544], [1.665, 1.111, -3.325], [-0.173, 1.384, -3.206], [-0.423, 1.964, 0.587], [-1.428, 1.522, -0.849], [0.876, -1.376, 2.658], [0.409, -2.319, 1.27], [-1.254, -3.02, 3.005]],
 "forces": [[-1.863, -2.634, 2.842], [-0.797, 9.909, -10.467], [4.715, -3.175, 3.772], [-1.407, -5.902, 2.947], [-3.219, 3.692, 2.28], [-0.233, -1.209, 1.563], [1.005, 1.397, 1.065], [-1.836, 0.369, -3.033], [-3.062, -6.274, -0.575], [-2.229, 3.504, -2.416], [2.666, -2.919, 0.871], [0.749, 2.685, -1.454], [-0.145, -0.153, 0.071], [0.605, -0.305, -0.126], [-0.226, -2.003, -1.413], [1.606, -0.628, 0.132], [3.504, 0.177, 3.175], [-0.195, 2.152, 0.777], [0.364, 1.318, -0.01]]}

# CP(C)c1ncccc1C(F)(F)F

Energy above the relaxed shape: 7.570 eV

{"atoms": ["C", "P", "C", "C", "N", "C", "C", "C", "C", "C", "F", "F", "F", "H", "H", "H", "H", "H", "H", "H", "H", "H"],
 "positions": [[-1.221, 2.291, -0.493], [-0.118, 1.41, 0.886], [1.227, 2.347, 0.83], [0.362, -0.096, -0.002], [1.166, 0.019, -0.875], [1.588, -1.096, -1.551], [0.865, -2.297, -1.29], [0.003, -2.462, -0.341], [-0.381, -1.302, 0.453], [-1.451, -1.392, 1.343], [-2.513, -0.712, 1.326], [-1.894, -2.663, 1.302], [-1.044, -1.332, 2.604], [-1.667, 3.226, -0.114], [-0.855, 2.102, -1.148], [-2.171, 1.68, -0.427], [1.079, 3.503, 1.179], [2.165, 1.987, 1.407], [1.632, 2.524, -0.281], [2.308, -0.816, -2.239], [1.27, -3.156, -2.104], [-0.487, -3.337, -0.145]],
 "forces": [[-14.758, 3.871, 26.707], [-5.989, -0.826, 1.023], [6.979, 5.889, -1.582], [-8.225, -0.919, 7.873], [7.022, -0.752, -6.712], [-3.599, 0.276, 2.462], [7.194, -1.025, -7.437], [-3.336, 3.212, 4.346], [5.007, 0.521, -6.249], [-0.771, -3.499, 4.135], [-2.384, 3.064, -1.603], [-0.71, -1.623, -0.765], [1.41, 0.883, 1.707], [1.341, 0.06, -0.821], [13.477, -5.268, -24.934], [0.946, 0.158, -0.262], [-0.035, -2.896, -0.511], [-1.709, 0.368, -0.752], [-0.674, -0.512, 2.089], [1.328, -0.675, -1.594], [-1.56, 1.837, 2.686], [-0.954, -2.143, 0.195]]}